Reaction enthalpies from bond strengths, computed (gas phase, 298.15 K, bond dissociation enthalpies in kJ/mol, machine-learned potential, ±2 kJ/mol)

CC(=O)c1nc(S(C)(=O)=O)cs1 + F (hydrogen fluoride) -> CS(=O)(=O)c1csc(F)n1 + CC=O (acetaldehyde)
Broken: C-C in CC(=O)c1nc(S(C)(=O)=O)cs1 413, F-H in F (hydrogen fluoride) 570
Formed: C-F in CS(=O)(=O)c1csc(F)n1 516, C-H in CC=O (acetaldehyde) 373
ΔH = 983 - 889 = 94 kJ/mol